Conformers, computed (isolated molecules, atoms numbered as in the SMILES, hydrogens last, machine-learned potential, ±0.1 kcal/mol):

C[C@@H]1[C@@H](O)C[C@H]1NCc1ccccc1CN:

| conformer | shape | ΔE (kcal/mol) |
| --- | --- | --- |
| 1 | C2-C3-O4-H22 52°; C5-C6-N7-C8 176°; C6-N7-C8-C9 -177°; N7-C8-C9-C10 -103°; C13-C14-C15-N16 98°; hydrogen bond N16-H···N7 2.20 Å | 0.00 |
| 2 | C2-C3-O4-H22 57°; C5-C6-N7-C8 170°; C6-N7-C8-C9 180°; N7-C8-C9-C10 105°; C13-C14-C15-N16 -95°; hydrogen bond N16-H···N7 2.27 Å | 0.79 |
| 3 | C2-C3-O4-H22 -78°; C5-C6-N7-C8 -68°; C6-N7-C8-C9 173°; N7-C8-C9-C10 99°; C13-C14-C15-N16 -99°; hydrogen bond N7-H···N16 2.20 Å | 0.87 |
| 4 | C2-C3-O4-H22 -177°; C5-C6-N7-C8 -68°; C6-N7-C8-C9 -70°; N7-C8-C9-C10 107°; C13-C14-C15-N16 106° | 1.66 |
| 5 | C2-C3-O4-H22 57°; C5-C6-N7-C8 -68°; C6-N7-C8-C9 176°; N7-C8-C9-C10 -104°; C13-C14-C15-N16 -107° | 1.70 |

C[C@H]1[C@@H](NCc2ccccc2CN)C[C@@H]1O:

| conformer | shape | ΔE (kcal/mol) |
| --- | --- | --- |
| 1 | C2-C3-N4-C5 -93°; C3-N4-C5-C6 -177°; N4-C5-C6-C7 -100°; C10-C11-C12-N13 99°; C11-C12-N13-H31 -58°; hydrogen bond N4-H···N13 2.18 Å | 0.00 |
| 2 | C2-C3-N4-C5 176°; C3-N4-C5-C6 -178°; N4-C5-C6-C7 -103°; C10-C11-C12-N13 99°; C11-C12-N13-H31 -64°; hydrogen bond N13-H···N4 2.19 Å | 0.44 |
| 3 | C2-C3-N4-C5 -80°; C3-N4-C5-C6 -64°; N4-C5-C6-C7 100°; C10-C11-C12-N13 -101°; C11-C12-N13-H31 176°; hydrogen bond N4-H···N13 2.20 Å | 1.30 |
| 4 | C2-C3-N4-C5 177°; C3-N4-C5-C6 64°; N4-C5-C6-C7 75°; C10-C11-C12-N13 109°; C11-C12-N13-H31 -176° | 1.56 |

C#C[C@@H]1CC[C@@H](C(=O)Nc2nnc[nH]2)CO1:

| conformer | shape | ΔE (kcal/mol) |
| --- | --- | --- |
| 1 | C5-C6-C7-O8 57°; C6-C7-N9-C10 -180°; C7-N9-C10-N11 -179°; C2 on C3 equatorial; C7 on C6 equatorial; hydrogen bond N14-H···O8 2.07 Å | 0.00 |
| 2 | C5-C6-C7-O8 167°; C6-C7-N9-C10 -178°; C7-N9-C10-N11 180°; C2 on C3 axial; C7 on C6 axial; hydrogen bond N14-H···O8 2.06 Å | 0.69 |
| 3 | C5-C6-C7-O8 -121°; C6-C7-N9-C10 -180°; C7-N9-C10-N11 179°; C2 on C3 equatorial; C7 on C6 equatorial; hydrogen bond N14-H···O8 2.08 Å | 1.84 |
| 4 | C5-C6-C7-O8 -102°; C6-C7-N9-C10 -178°; C7-N9-C10-N11 178°; hydrogen bond N9-H···O16 2.12 Å; hydrogen bond N14-H···O8 2.07 Å | 2.42 |
| 5 | C5-C6-C7-O8 130°; C6-C7-N9-C10 -179°; C7-N9-C10-N11 179°; hydrogen bond N14-H···O8 2.07 Å | 4.87 |

C#C[C@@H]1CC[C@H](C(=O)Nc2nnc[nH]2)CO1:

| conformer | shape | ΔE (kcal/mol) |
| --- | --- | --- |
| 1 | C5-C6-C7-O8 -55°; C6-C7-N9-C10 180°; C7-N9-C10-N11 180°; C2 on C3 axial; C7 on C6 equatorial; hydrogen bond N14-H···O8 2.07 Å | 0.00 |
| 2 | C5-C6-C7-O8 102°; C6-C7-N9-C10 178°; C7-N9-C10-N11 -179°; hydrogen bond N9-H···O16 2.08 Å; hydrogen bond N14-H···O8 2.06 Å | 3.55 |
| 3 | C5-C6-C7-O8 102°; C6-C7-N9-C10 177°; C7-N9-C10-N11 -177°; hydrogen bond N9-H···O16 2.08 Å; hydrogen bond N14-H···O8 2.05 Å | 3.55 |
| 4 | C5-C6-C7-O8 -23°; C6-C7-N9-C10 175°; C7-N9-C10-N11 -179°; hydrogen bond N14-H···O8 2.07 Å | 4.84 |